## Calculated conformers (gas phase, atoms numbered as in the SMILES, hydrogens last, ±0.4 kJ/mol)

### Cc1nc[nH]c1N[C@@H](C(=O)O)c1ccnc(N(N)C(F)F)n1

conformer: shape | energy above the lowest (kJ/mol)
- 1: N5-C6-N7-C8 87°; C6-N7-C8-C9 146°; N7-C8-C9-O10 172°; C8-C9-O11-H30 1°; N7-C8-C12-C13 -173° | 0.00
- 2: N5-C6-N7-C8 -79°; C6-N7-C8-C9 95°; N7-C8-C9-O10 -164°; C8-C9-O11-H30 0°; N7-C8-C12-C13 -167°; hydrogen bond N7-H···N22 2.06 Å | 13.02
- 3: N5-C6-N7-C8 -47°; C6-N7-C8-C9 85°; N7-C8-C9-O10 -84°; C8-C9-O11-H30 9°; N7-C8-C12-C13 89°; hydrogen bond N5-H···O10 2.01 Å; hydrogen bond O11-H···N22 1.72 Å | 15.14
- 4: N5-C6-N7-C8 -91°; C6-N7-C8-C9 174°; N7-C8-C9-O10 -160°; C8-C9-O11-H30 178°; N7-C8-C12-C13 105° | 20.82
- 5: N5-C6-N7-C8 -78°; C6-N7-C8-C9 94°; N7-C8-C9-O10 -163°; C8-C9-O11-H30 0°; N7-C8-C12-C13 -166°; hydrogen bond N7-H···N22 2.05 Å | 23.65

### Cc1nc[nH]c1S(=O)(=O)N(C)C(=O)CCCO

- 1: N5-C6-S7-O8 167°; C6-S7-N10-C11 62°; S7-N10-C12-O13 158°; N10-C12-C14-C15 94°; C12-C14-C15-C16 49°; hydrogen bond N5-H···O17 1.85 Å; hydrogen bond O17-H···O13 2.11 Å | 0.00
- 2: N5-C6-S7-O8 141°; C6-S7-N10-C11 -117°; S7-N10-C12-O13 158°; N10-C12-C14-C15 105°; C12-C14-C15-C16 -174°; hydrogen bond N5-H···O17 2.05 Å | 15.59
- 3: N5-C6-S7-O8 -40°; C6-S7-N10-C11 126°; S7-N10-C12-O13 20°; N10-C12-C14-C15 127°; C12-C14-C15-C16 -76°; hydrogen bond N5-H···O13 2.01 Å | 16.86
- 4: N5-C6-S7-O8 -164°; C6-S7-N10-C11 114°; S7-N10-C12-O13 5°; N10-C12-C14-C15 -178°; C12-C14-C15-C16 84°; hydrogen bond N5-H···O13 2.21 Å; hydrogen bond O17-H···O13 2.09 Å | 18.22
- 5: N5-C6-S7-O8 -170°; C6-S7-N10-C11 115°; S7-N10-C12-O13 10°; N10-C12-C14-C15 112°; C12-C14-C15-C16 -64°; hydrogen bond N5-H···O13 2.05 Å | 20.43

### Cc1nc[nH]c1SCc1cnon1

- 1: N5-C6-S7-C8 -100°; C6-S7-C8-C9 56°; S7-C8-C9-C10 -76° | 0.00
- 2: N5-C6-S7-C8 84°; C6-S7-C8-C9 60°; S7-C8-C9-C10 -81° | 1.98
- 3: N5-C6-S7-C8 90°; C6-S7-C8-C9 -61°; S7-C8-C9-C10 -64° | 2.05
- 4: N5-C6-S7-C8 67°; C6-S7-C8-C9 -89°; S7-C8-C9-C10 -114°; hydrogen bond N5-H···N13 2.19 Å | 3.65

### Cc1ncc(B(O)O[Si](C)(C)C)c(NO)c1NCn1cnnn1

- 1: C4-C5-B6-O7 34°; C5-B6-O7-H28 6°; C5-B6-O8-Si9 165°; B6-O8-Si9-C10 -5°; C5-C13-N14-O15 49°; hydrogen bond O15-H···O8 1.97 Å | 0.00
- 2: C4-C5-B6-O7 51°; C5-B6-O7-H28 7°; C5-B6-O8-Si9 35°; B6-O8-Si9-C10 115°; C5-C13-N14-O15 47°; hydrogen bond O15-H···O8 2.27 Å | 1.06
- 3: C4-C5-B6-O7 -4°; C5-B6-O7-H28 1°; C5-B6-O8-Si9 154°; B6-O8-Si9-C10 68°; C5-C13-N14-O15 137°; hydrogen bond N14-H···O8 1.92 Å | 5.93
- 4: C4-C5-B6-O7 47°; C5-B6-O7-H28 7°; C5-B6-O8-Si9 39°; B6-O8-Si9-C10 -129°; C5-C13-N14-O15 49°; hydrogen bond O15-H···O8 2.25 Å | 13.80
- 5: C4-C5-B6-O7 56°; C5-B6-O7-H28 8°; C5-B6-O8-Si9 20°; B6-O8-Si9-C10 -115°; C5-C13-N14-O15 40° | 14.91

### Cc1ncc(Br)c(/C=C/[C@@H]2[N@](C(F)(F)F)[C@@]2(Cl)C#N)n1

- 1: C5-C7-C8-C9 -179°; C8-C9-C10-N11 -137°; C10-N11-C12-F13 -151° | 0.00
- 2: C5-C7-C8-C9 -179°; C8-C9-C10-N11 -138°; C10-N11-C12-F13 91° | 0.01
- 3: C5-C7-C8-C9 176°; C8-C9-C10-N11 131°; C10-N11-C12-F13 -29° | 11.78
- 4: C5-C7-C8-C9 -175°; C8-C9-C10-N11 -61°; C10-N11-C12-F13 85° | 12.84

### Cc1ncc(Br)c(/C=C/[C@@H]2[N@](C(F)(F)F)[C@]2(Cl)C#N)n1

- 1: C5-C7-C8-C9 179°; C8-C9-C10-N11 -137°; C10-N11-C12-F13 86° | 0.00
- 2: C5-C7-C8-C9 177°; C8-C9-C10-N11 123°; C10-N11-C12-F13 88° | 9.38
- 3: C5-C7-C8-C9 179°; C8-C9-C10-N11 124°; C10-N11-C12-F13 87° | 9.51
- 4: C5-C7-C8-C9 24°; C8-C9-C10-N11 -141°; C10-N11-C12-F13 87° | 11.34
- 5: C5-C7-C8-C9 30°; C8-C9-C10-N11 153°; C10-N11-C12-F13 -160° | 24.51